Proton affinities (computed, isolated molecules, 298.15 K, machine-learned potential, ±2 kJ/mol)

**NC(C=O)C(=O)OCBr**

| ion formed | atom | proton affinity (kJ/mol) |
| --- | --- | --- |
| [NH3+]C(C=O)C(=O)OCBr | N | 894.4 |

**Nc1cccc(S(=O)(=O)NCC(=O)O)c1**

| ion formed | atom | proton affinity (kJ/mol) |
| --- | --- | --- |
| [NH3+]c1cccc(S(=O)(=O)NCC(=O)O)c1 | N | 869.1 |
| Nc1cccc(S(=O)(=[OH+])NCC(=O)O)c1 | O | 867.8 |
| Nc1cccc(S(=O)(=O)NCC(O)=[OH+])c1 | O | 860.1 |